Distorted molecules: computed positions (Å) and forces (eV/Å, ±0.009); atoms in the order of the SMILES, hydrogens last

## C=CC1=C[C@H]1OC

Energy above the relaxed shape: 0.155 eV

{"atoms": ["C", "C", "C", "C", "C", "O", "C", "H", "H", "H", "H", "H", "H", "H", "H"],
 "positions": [[-2.586, -0.01, -1.067], [-2.214, -0.345, 0.174], [-0.879, -0.104, 0.651], [0.05, -0.193, 1.568], [0.429, 0.472, 0.29], [1.207, -0.208, -0.66], [2.584, -0.045, -0.402], [-3.59, -0.196, -1.42], [-1.881, 0.445, -1.747], [-2.911, -0.816, 0.855], [0.359, -0.522, 2.543], [0.583, 1.549, 0.245], [3.126, -0.56, -1.191], [2.884, -0.52, 0.662], [2.866, 1.012, -0.406]],
 "forces": [[-0.034, -0.018, 0.013], [-0.005, 0.0, -0.008], [0.048, 0.005, 0.028], [-0.019, -0.005, -0.049], [-0.049, -0.009, 0.041], [0.196, -0.018, 0.076], [0.412, -0.927, 1.959], [0.014, 0.001, 0.003], [0.012, 0.011, -0.012], [-0.001, 0.001, -0.001], [-0.001, 0.007, -0.006], [0.008, 0.029, -0.001], [0.011, -0.052, 0.094], [-0.602, 1.015, -2.249], [0.01, -0.04, 0.111]]}

## CN(C)[C@H](O)/C=C/C(=O)CC#N

Energy above the relaxed shape: 0.511 eV

{"atoms": ["C", "N", "C", "C", "O", "C", "C", "C", "O", "C", "C", "N", "H", "H", "H", "H", "H", "H", "H", "H", "H", "H", "H", "H"],
 "positions": [[0.719, 0.536, -2.322], [-0.089, 1.372, -1.475], [0.707, 2.116, -0.47], [-1.193, 0.642, -0.908], [-2.177, 1.555, -0.408], [-0.854, -0.242, 0.241], [-0.64, -1.526, 0.125], [-0.184, -2.441, 1.229], [-0.194, -3.664, 1.041], [0.168, -1.806, 2.571], [1.334, -0.865, 2.45], [2.187, -0.171, 2.318], [1.305, -0.254, -1.715], [1.502, 1.168, -2.735], [0.179, 0.049, -3.083], [1.371, 1.406, 0.13], [1.351, 2.815, -1.002], [0.055, 2.654, 0.189], [-1.616, 0.018, -1.72], [-2.239, 2.236, -1.062], [-0.626, 0.29, 1.173], [-0.854, -2.045, -0.829], [-0.654, -1.271, 2.986], [0.447, -2.614, 3.181]],
 "forces": [[2.403, -0.225, 1.96], [-0.263, 0.389, 0.459], [0.946, -1.602, -0.313], [-1.234, 0.204, -0.068], [0.521, -0.918, 0.242], [0.56, 1.778, 0.804], [0.215, -2.507, -0.383], [-0.966, -0.803, -1.505], [0.327, 1.982, 0.786], [1.573, 0.647, -1.151], [-5.903, -4.784, 0.732], [4.99, 4.067, -0.723], [-0.86, 0.779, -0.736], [-0.071, -0.026, -0.347], [-0.8, -0.407, -0.855], [-0.714, 0.898, -0.585], [-0.031, -0.009, 0.061], [-0.319, 0.205, 0.283], [0.142, 0.27, 0.229], [-0.109, 0.605, -0.573], [-0.234, -0.217, -0.302], [0.201, 0.26, 0.644], [-0.689, 0.309, 0.246], [0.315, -0.898, 1.091]]}

## C[C@H](O)[C@@H](O)c1ccc(Cl)cc1

Energy above the relaxed shape: 1.445 eV

{"atoms": ["C", "C", "O", "C", "O", "C", "C", "C", "C", "Cl", "C", "C", "H", "H", "H", "H", "H", "H", "H", "H", "H", "H", "H"],
 "positions": [[-1.483, -1.96, 0.005], [-0.7, -1.47, 1.172], [-1.352, -1.893, 2.32], [-0.603, 0.063, 1.218], [-0.005, 0.322, 2.448], [0.205, 0.661, -0.011], [-0.447, 1.238, -0.931], [0.169, 1.724, -2.154], [1.55, 1.541, -2.168], [2.504, 2.091, -3.582], [2.241, 0.88, -1.187], [1.564, 0.419, -0.13], [-2.488, -1.475, 0.082], [-1.678, -3.036, 0.025], [-0.988, -1.723, -0.927], [0.283, -1.919, 1.128], [-0.93, -1.473, 3.139], [-1.574, 0.468, 1.287], [0.184, 1.252, 2.552], [-1.578, 1.364, -0.941], [-0.299, 2.22, -2.835], [3.305, 0.738, -1.233], [2.118, -0.033, 0.789]],
 "forces": [[-1.605, 0.185, -0.15], [0.282, 0.425, -0.138], [0.063, 0.226, 2.668], [1.932, -0.337, -1.394], [1.11, 0.079, 1.022], [0.909, -3.985, 6.21], [-4.908, 3.962, -7.05], [3.888, -3.413, 5.989], [-0.605, 0.9, -2.463], [-0.631, -0.185, 0.755], [1.468, -0.062, -0.345], [0.926, -1.11, 3.85], [0.679, -0.303, -0.48], [0.305, 0.143, 0.236], [-0.068, 0.181, -0.224], [0.705, 0.176, 0.055], [-0.742, -0.767, -2.023], [-1.414, 0.453, -0.652], [-0.071, 0.157, -0.077], [1.515, -0.205, 0.485], [-2.881, 2.762, -4.093], [0.167, 0.091, -0.271], [-1.027, 0.626, -1.91]]}